Conformers, computed (gas phase, atoms numbered as in the SMILES, hydrogens last, ±0.004 eV)

Nc1ccc(/C=C/C=C\C=C\F)cc1:

| conformer | shape | ΔE (eV) |
| --- | --- | --- |
| 1 | H15-N1-C2-C3 26°; C4-C5-C6-C7 -1°; C6-C7-C8-C9 -180°; C8-C9-C10-C11 -179° | 0.000 |
| 2 | H15-N1-C2-C3 -158°; C4-C5-C6-C7 5°; C6-C7-C8-C9 -175°; C8-C9-C10-C11 43° | 0.123 |
| 3 | H15-N1-C2-C3 -157°; C4-C5-C6-C7 170°; C6-C7-C8-C9 -40°; C8-C9-C10-C11 174° | 0.145 |

Nc1ccc(/C=C/C=C/C=C\OC(F)(F)F)cc1:

| conformer | shape | ΔE (eV) |
| --- | --- | --- |
| 1 | H19-N1-C2-C3 -27°; C4-C5-C6-C7 3°; C6-C7-C8-C9 -179°; C8-C9-C10-C11 180°; C10-C11-O12-C13 173° | 0.000 |
| 2 | H19-N1-C2-C3 -156°; C4-C5-C6-C7 -179°; C6-C7-C8-C9 180°; C8-C9-C10-C11 2°; C10-C11-O12-C13 176° | 0.109 |
| 3 | H19-N1-C2-C3 -26°; C4-C5-C6-C7 -179°; C6-C7-C8-C9 179°; C8-C9-C10-C11 5°; C10-C11-O12-C13 169° | 0.111 |
| 4 | H19-N1-C2-C3 -156°; C4-C5-C6-C7 180°; C6-C7-C8-C9 13°; C8-C9-C10-C11 179°; C10-C11-O12-C13 178° | 0.149 |

Nc1ccc(/C=C/C=C\C=C/OC(F)(F)F)cc1:

| conformer | shape | ΔE (eV) |
| --- | --- | --- |
| 1 | H19-N1-C2-C3 26°; C4-C5-C6-C7 179°; C6-C7-C8-C9 180°; C8-C9-C10-C11 -180°; C10-C11-O12-C13 176° | 0.000 |
| 2 | H19-N1-C2-C3 27°; C4-C5-C6-C7 -5°; C6-C7-C8-C9 -177°; C8-C9-C10-C11 49°; C10-C11-O12-C13 -161° | 0.128 |
| 3 | H19-N1-C2-C3 -157°; C4-C5-C6-C7 14°; C6-C7-C8-C9 39°; C8-C9-C10-C11 -173°; C10-C11-O12-C13 -177° | 0.139 |
| 4 | H19-N1-C2-C3 157°; C4-C5-C6-C7 12°; C6-C7-C8-C9 40°; C8-C9-C10-C11 -174°; C10-C11-O12-C13 -166° | 0.141 |

Nc1ccc(/C=C/C=C/C=C\c2cccs2)cc1:

| conformer | shape | ΔE (eV) |
| --- | --- | --- |
| 1 | H19-N1-C2-C3 26°; C4-C5-C6-C7 -4°; C6-C7-C8-C9 180°; C8-C9-C10-C11 180°; C10-C11-C12-C13 176° | 0.000 |
| 2 | H19-N1-C2-C3 -156°; C4-C5-C6-C7 -175°; C6-C7-C8-C9 -180°; C8-C9-C10-C11 -179°; C10-C11-C12-C13 -174° | 0.002 |
| 3 | H19-N1-C2-C3 157°; C4-C5-C6-C7 175°; C6-C7-C8-C9 179°; C8-C9-C10-C11 175°; C10-C11-C12-C13 -32° | 0.032 |
| 4 | H19-N1-C2-C3 -26°; C4-C5-C6-C7 178°; C6-C7-C8-C9 -180°; C8-C9-C10-C11 -175°; C10-C11-C12-C13 31° | 0.032 |

Nc1ccc(/C=C/C=C\C=C/c2cccs2)cc1:

| conformer | shape | ΔE (eV) |
| --- | --- | --- |
| 1 | H19-N1-C2-C3 27°; C4-C5-C6-C7 -1°; C6-C7-C8-C9 179°; C8-C9-C10-C11 171°; C10-C11-C12-C13 -31° | 0.000 |
| 2 | H19-N1-C2-C3 27°; C4-C5-C6-C7 -17°; C6-C7-C8-C9 -170°; C8-C9-C10-C11 46°; C10-C11-C12-C13 19° | 0.074 |
| 3 | H19-N1-C2-C3 156°; C4-C5-C6-C7 165°; C6-C7-C8-C9 -171°; C8-C9-C10-C11 46°; C10-C11-C12-C13 20° | 0.077 |
| 4 | H19-N1-C2-C3 26°; C4-C5-C6-C7 -164°; C6-C7-C8-C9 175°; C8-C9-C10-C11 -54°; C10-C11-C12-C13 170° | 0.085 |

O=C(O)/C=C/C=C/C=C\C(F)F:

| conformer | shape | ΔE (eV) |
| --- | --- | --- |
| 1 | O1-C2-O3-H13 0°; O1-C2-C4-C5 0°; C4-C5-C6-C7 -180°; C6-C7-C8-C9 -180°; C8-C9-C10-F11 -121° | 0.000 |
| 2 | O1-C2-O3-H13 0°; O1-C2-C4-C5 179°; C4-C5-C6-C7 179°; C6-C7-C8-C9 179°; C8-C9-C10-F11 -121° | 0.016 |
| 3 | O1-C2-O3-H13 0°; O1-C2-C4-C5 -179°; C4-C5-C6-C7 -179°; C6-C7-C8-C9 39°; C8-C9-C10-F11 -96° | 0.102 |
| 4 | O1-C2-O3-H13 0°; O1-C2-C4-C5 179°; C4-C5-C6-C7 25°; C6-C7-C8-C9 -179°; C8-C9-C10-F11 122° | 0.154 |